# Computed electron affinities of radicals (isolated molecules, 298.15 K, ±0.03 eV)

radical: anion; electron affinity (eV)
- CC(=O)Nc1cc(S)cc(C[NH])c1: CC(=O)Nc1cc(S)cc(C[NH-])c1; 1.279
- [CH2]C(=O)Nc1cc(N)cc(N(C)C)c1: [CH2-]C(=O)Nc1cc(N)cc(N(C)C)c1; 1.840
- CC(=O)Nc1cc([NH])cc(N(C)C)c1: CC(=O)Nc1cc([NH-])cc(N(C)C)c1; 1.894
- [CH2]C(=O)Nc1cc(N)cc(-c2ccccc2)c1: [CH2-]C(=O)Nc1cc(N)cc(-c2ccccc2)c1; 1.967
- [CH2]C(=O)Nc1cc(O)cc(C(C)C)c1: [CH2-]C(=O)Nc1cc(O)cc(C(C)C)c1; 2.008
- [CH2]C(=O)Nc1cc(S)cc(CN)c1: [CH2-]C(=O)Nc1cc(S)cc(CN)c1; 2.017
- [CH2]C(=O)Nc1cc(CO)cc(C2CC2)c1: [CH2-]C(=O)Nc1cc(CO)cc(C2CC2)c1; 2.036
- CC(=O)Nc1cc([NH])cc(-c2ccccc2)c1: CC(=O)Nc1cc([NH-])cc(-c2ccccc2)c1; 2.082
- [CH2]C(=O)Nc1cc(N)cc(C(N)=O)c1: [CH2-]C(=O)Nc1cc(N)cc(C(N)=O)c1; 2.140
- [CH2]C(=O)Nc1cc(N)cc(C(F)(F)F)c1: [CH2-]C(=O)Nc1cc(N)cc(C(F)(F)F)c1; 2.163
- CC(=O)Nc1cc([NH])cc(C(N)=O)c1: CC(=O)Nc1cc([NH-])cc(C(N)=O)c1; 2.205
- [CH2]C(=O)Nc1cc(N(C)C)cc([N+](=O)[O-])c1: [CH2-]C(=O)Nc1cc(N(C)C)cc([N+](=O)[O-])c1; 2.252
- [CH2]C(=O)Nc1cc(S)cc(Br)c1: [CH2-]C(=O)Nc1cc(S)cc(Br)c1; 2.272
- CC(=O)Nc1cc(C[O])cc(C2CC2)c1: CC(=O)Nc1cc(C[O-])cc(C2CC2)c1; 2.288
- [CH2]C(=O)Nc1cc([N+](=O)[O-])cc(C(C)(C)C)c1: [CH2-]C(=O)Nc1cc([N+](=O)[O-])cc(C(C)(C)C)c1; 2.327
- CC(=O)Nc1cc([NH])cc(C(F)(F)F)c1: CC(=O)Nc1cc([NH-])cc(C(F)(F)F)c1; 2.372
- [CH2]C(=O)Nc1cc(Cl)cc(C=O)c1: [CH2-]C(=O)Nc1cc(Cl)cc(C=O)c1; 2.400
- CC(=O)[N]c1cc(N)cc(N(C)C)c1: CC(=O)[N-]c1cc(N)cc(N(C)C)c1; 2.543
- CC(=O)Nc1cc([O])cc(C(C)C)c1: CC(=O)Nc1cc([O-])cc(C(C)C)c1; 2.560
- CC(=O)Nc1cc([S])cc(CN)c1: CC(=O)Nc1cc([S-])cc(CN)c1; 2.663
- CC(=O)[N]c1cc(N)cc(-c2ccccc2)c1: CC(=O)[N-]c1cc(N)cc(-c2ccccc2)c1; 2.719
- CC(=O)[N]c1cc(O)cc(C(C)C)c1: CC(=O)[N-]c1cc(O)cc(C(C)C)c1; 2.749
- CC(=O)[N]c1cc(CO)cc(C2CC2)c1: CC(=O)[N-]c1cc(CO)cc(C2CC2)c1; 2.785
- CC(=O)Nc1cc([S])cc(Br)c1: CC(=O)Nc1cc([S-])cc(Br)c1; 2.793
- [CH2]S(=O)(=O)c1cc(C#N)cc(OC(C)=O)c1: [CH2-]S(=O)(=O)c1cc(C#N)cc(OC(C)=O)c1; 2.849
- CC(=O)[N]c1cc(N)cc(C(N)=O)c1: CC(=O)[N-]c1cc(N)cc(C(N)=O)c1; 2.906
- CC(=O)[N]c1cc(S)cc(CN)c1: CC(=O)[N-]c1cc(S)cc(CN)c1; 2.911
- [CH2]C(=O)Oc1cc(C#N)cc(S(C)(=O)=O)c1: [CH2-]C(=O)Oc1cc(C#N)cc(S(C)(=O)=O)c1; 2.931
- CC(=O)[N]c1cc(N)cc(C(F)(F)F)c1: CC(=O)[N-]c1cc(N)cc(C(F)(F)F)c1; 2.991
- CC(=O)Nc1cc(N)cc(C([NH])=O)c1: CC(=O)Nc1cc(N)cc(C([NH-])=O)c1; 3.122
- CC(=O)[N]c1cc(S)cc(Br)c1: CC(=O)[N-]c1cc(S)cc(Br)c1; 3.133
- CC(=O)[N]c1cc(N(C)C)cc([N+](=O)[O-])c1: CC(=O)[N-]c1cc(N(C)C)cc([N+](=O)[O-])c1; 3.133
- CC(=O)[N]c1cc([N+](=O)[O-])cc(C(C)(C)C)c1: CC(=O)[N-]c1cc([N+](=O)[O-])cc(C(C)(C)C)c1; 3.206
- CC(=O)[N]c1cc(Cl)cc(C=O)c1: CC(=O)[N-]c1cc(Cl)cc(C=O)c1; 3.297